**Tautomeric equilibria, computed (isolated molecules, 298.15 K, ±0.4 to 1 kcal/mol)**

{"tautomer_a": "OCCC(CNC1CCSc2ccccc21)Sc1nnn[nH]1", "tautomer_b": "OCCC(CNC1CCSc2ccccc21)Sc1nn[nH]n1", "delta_h_a_to_b_kcal_per_mol": 0.6, "delta_g_a_to_b_kcal_per_mol": 0.5}
{"tautomer_a": "OCCC(F)(F)N=c1nc[nH]s1", "tautomer_b": "OCCC(F)(F)Nc1ncns1", "delta_h_a_to_b_kcal_per_mol": -16.9, "delta_g_a_to_b_kcal_per_mol": -16.9}
{"tautomer_a": "OCCC(F)(F)N=c1[nH]cns1", "tautomer_b": "OCCC(F)(F)Nc1ncns1", "delta_h_a_to_b_kcal_per_mol": -7.4, "delta_g_a_to_b_kcal_per_mol": -7.6}
{"tautomer_a": "O=NCCN(CC(F)(F)F)C1c2ccc(Cl)nc2CC1NCCO", "tautomer_b": "OCCNC1Cc2nc(Cl)ccc2C1N(CC=NO)CC(F)(F)F", "delta_h_a_to_b_kcal_per_mol": -19.0, "delta_g_a_to_b_kcal_per_mol": -17.2}
{"tautomer_a": "OCCOCC=C1C=C(C(F)(F)F)C=CN1", "tautomer_b": "OCCOCCc1cc(C(F)(F)F)ccn1", "delta_h_a_to_b_kcal_per_mol": -18.8, "delta_g_a_to_b_kcal_per_mol": -18.1}
{"tautomer_a": "O=NC(NOCCO)=C1NN=NS1", "tautomer_b": "OCCON=C(NO)c1nnns1", "delta_h_a_to_b_kcal_per_mol": -17.0, "delta_g_a_to_b_kcal_per_mol": -17.8}
{"tautomer_a": "OCCONC(=NO)c1nnns1", "tautomer_b": "OCCON=C(NO)c1nnns1", "delta_h_a_to_b_kcal_per_mol": 0.2, "delta_g_a_to_b_kcal_per_mol": 0.0}
{"tautomer_a": "O=NC(NOCCO)=C1N=NNS1", "tautomer_b": "OCCON=C(NO)c1nnns1", "delta_h_a_to_b_kcal_per_mol": -33.2, "delta_g_a_to_b_kcal_per_mol": -33.0}
{"tautomer_a": "O=NC(NOCCO)c1nnns1", "tautomer_b": "OCCON=C(NO)c1nnns1", "delta_h_a_to_b_kcal_per_mol": -23.4, "delta_g_a_to_b_kcal_per_mol": -22.6}
{"tautomer_a": "OCCOc1nn[nH]n1", "tautomer_b": "OCCOc1nnn[nH]1", "delta_h_a_to_b_kcal_per_mol": -0.1, "delta_g_a_to_b_kcal_per_mol": 0.4}
{"tautomer_a": "O=NCCOC(OC1CCN1)c1n[nH]cc1CCO", "tautomer_b": "OCCc1c[nH]nc1C(OCC=NO)OC1CCN1", "delta_h_a_to_b_kcal_per_mol": -18.7, "delta_g_a_to_b_kcal_per_mol": -18.6}
{"tautomer_a": "OCCc1cn[nH]c1C(OCC=NO)OC1CCN1", "tautomer_b": "OCCc1c[nH]nc1C(OCC=NO)OC1CCN1", "delta_h_a_to_b_kcal_per_mol": -1.5, "delta_g_a_to_b_kcal_per_mol": -2.0}
{"tautomer_a": "O=NCCOC(OC1CCN1)c1[nH]ncc1CCO", "tautomer_b": "OCCc1c[nH]nc1C(OCC=NO)OC1CCN1", "delta_h_a_to_b_kcal_per_mol": -19.3, "delta_g_a_to_b_kcal_per_mol": -18.7}
{"tautomer_a": "OCC=C1C=C(Br)C(CCO)=CN1", "tautomer_b": "OCCc1cc(Br)c(CCO)cn1", "delta_h_a_to_b_kcal_per_mol": -20.7, "delta_g_a_to_b_kcal_per_mol": -20.4}
{"tautomer_a": "OCC=C1C=NC=C(C(F)F)N1", "tautomer_b": "OCCc1cncc(C(F)F)n1", "delta_h_a_to_b_kcal_per_mol": -19.6, "delta_g_a_to_b_kcal_per_mol": -19.4}